**Bond dissociation enthalpies of C=CCC=CF (computed, isolated molecules, 298.15 K, from a machine-learned potential, ±0.018 eV)**

| bond | radicals formed | bond dissociation enthalpy (eV) |
| --- | --- | --- |
| C-H | C=C[CH]C=CF + [H] (hydrogen atom) | 3.277 |
| C-C | [CH]=C (vinyl radical) + [CH2]C=CF | 3.711 |
| C-C | [CH2]C=C (allyl radical) + [CH]=CF | 3.888 |
| C-H | C=[C]CC=CF + [H] (hydrogen atom) | 4.693 |
| C-H | [CH]=CCC=CF + [H] (hydrogen atom) | 4.824 |
| C-H | C=CC[C]=CF + [H] (hydrogen atom) | 4.856 |
| C-H | C=CCC=[C]F + [H] (hydrogen atom) | 4.902 |
| C-F | [CH]=CCC=C + [F] (fluorine atom) | 5.383 |